# Proton affinities, calculated (isolated molecules, 298.15 K, machine-learned potential, ±0.5 kcal/mol)

## Nc1cc[nH]c1

ion formed	atom	proton affinity (kcal/mol)
[NH3+]c1cc[nH]c1	N	217.4

## O=C(O)CC#CCc1ccccc1

ion formed	atom	proton affinity (kcal/mol)
OC(=[OH+])CC#CCc1ccccc1	O	201.2
O=C([OH2+])CC#CCc1ccccc1	O	183.4